## Tautomers, calculated (gas phase, 298.15 K, machine-learned potential, ±3 kJ/mol)

tautomer A: tautomer B; ΔH (A to B) (kJ/mol); ΔG (A to B) (kJ/mol); B at equilibrium (%)
C#Cc1nc2ccc(C#N)cc2[nH]1: C#Cc1nc2cc(C#N)ccc2[nH]1; 0; 0; 50
C#Cc1nc2ccc(C(C)(C)C)cc2[nH]1: C#Cc1nc2cc(C(C)(C)C)ccc2[nH]1; 1; 0; 45
C#Cc1nc2ccc(C(F)(F)F)cc2[nH]1: C#Cc1nc2cc(C(F)(F)F)ccc2[nH]1; 0; 0; 53